Proton affinities (computed, gas phase, 298.15 K, machine-learned potential, ±2 kJ/mol)

C=COC(=O)CCOC:

ion formed	atom	proton affinity (kJ/mol)
C=COC(=[OH+])CCOC	O	876.1

OB(O)c1ccc(-c2ccc(C(F)(F)F)cc2)s1:

ion formed	atom	proton affinity (kJ/mol)
OB([OH2+])c1ccc(-c2ccc(C(F)(F)F)cc2)s1	O	761.9